Vibrations, calculated (gas phase, harmonic)

**O=S(=O)(Cc1nnno1)Nc1ccsn1, C5H5N5O3S2**

Vibrational wavenumbers, cm⁻¹: 32, 41, 68, 81, 100, 152, 222, 262, 293, 301, 326, 353, 367, 480, 524, 548, 567, 658, 675, 684, 686, 698, 735, 771, 781, 815, 840, 856, 893, 909, 929, 976, 1010, 1046, 1087, 1095, 1155, 1207, 1269, 1281, 1332, 1395, 1408, 1425, 1445, 1453, 1471, 1566, 1588, 3088, 3164, 3246, 3265, 3573
Zero-point energy: 330 kJ/mol
Entropy at 298.15 K (vibrations below 60 cm^-1 counted as 60): 477.3 J/(mol K)
Rotational constants (GHz): 0.722, 0.499, 0.357

**COCCCOc1ccccc1, C10H14O2**

Vibrational wavenumbers, cm⁻¹: 28, 40, 76, 90, 141, 192, 224, 238, 251, 321, 408, 420, 431, 516, 528, 610, 622, 703, 764, 781, 831, 851, 897, 916, 963, 977, 995, 1007, 1018, 1047, 1087, 1103, 1130, 1134, 1170, 1175, 1190, 1194, 1223, 1260, 1269, 1284, 1323, 1333, 1359, 1390, 1425, 1433, 1470, 1482, 1491, 1500, 1513, 1520, 1531, 1538, 1637, 1654, 2988, 2995, 3023, 3030, 3049, 3056, 3078, 3107, 3140, 3184, 3190, 3204, 3212, 3223
Zero-point energy: 587 kJ/mol
Entropy at 298.15 K (vibrations below 60 cm^-1 counted as 60): 453.5 J/(mol K)
Rotational constants (GHz): 2.117, 0.387, 0.381

**C=C/C=C/[C@@H]1C[C@@H]1Br, C7H9Br**

Vibrational wavenumbers, cm⁻¹: 36, 106, 132, 160, 228, 271, 326, 426, 501, 548, 600, 672, 812, 835, 863, 923, 934, 967, 973, 1030, 1039, 1052, 1077, 1121, 1142, 1199, 1216, 1288, 1293, 1318, 1334, 1404, 1458, 1486, 1652, 1709, 3135, 3145, 3146, 3149, 3151, 3160, 3212, 3242, 3244
Zero-point energy: 363 kJ/mol
Entropy at 298.15 K (vibrations below 60 cm^-1 counted as 60): 393.9 J/(mol K)
Rotational constants (GHz): 2.373, 0.676, 0.574